Bond strengths, computed (isolated molecules, 298.15 K, some bonds left out, machine-learned potential, ±0.02 eV)

COC(=O)c1cccc(C(=O)OCCN)c1

| bond | radicals formed | bond dissociation enthalpy (eV) |
| --- | --- | --- |
| C-C | [CH2]OC(=O)c1cccc(C(=O)OC)c1 + [CH2]N | 3.578 |
| C-N | [CH2]COC(=O)c1cccc(C(=O)OC)c1 + amino radical, [NH2] | 3.761 |
| C-O | methyl radical, [CH3] + NCCOC(=O)c1cccc(C([O])=O)c1 | 3.797 |
| C-H | COC(=O)c1cccc(C(=O)OC[CH]N)c1 + hydrogen atom, [H] | 3.848 |
| C-O | COC(=O)c1cccc(C([O])=O)c1 + [CH2]CN | 3.924 |
| C-H | COC(=O)c1cccc(C(=O)O[CH]CN)c1 + hydrogen atom, [H] | 4.238 |
| C-H | [CH2]OC(=O)c1cccc(C(=O)OCCN)c1 + hydrogen atom, [H] | 4.305 |
| C-O | COC(=O)c1cccc([C]=O)c1 + NCC[O] | 4.350 |
| N-H | COC(=O)c1cccc(C(=O)OCC[NH])c1 + hydrogen atom, [H] | 4.354 |
| C-O | methoxy radical, C[O] + NCCOC(=O)c1cccc([C]=O)c1 | 4.358 |
| C-C | COC(=O)c1c[c]ccc1 + NCCO[C]=O | 4.643 |
| C-C | CO[C]=O + NCCOC(=O)c1c[c]ccc1 | 4.660 |
| C-H | COC(=O)c1c[c]cc(C(=O)OCCN)c1 + hydrogen atom, [H] | 4.912 |
| C-H | COC(=O)c1[c]ccc(C(=O)OCCN)c1 + hydrogen atom, [H] | 4.927 |
| C-H | COC(=O)c1cc[c]c(C(=O)OCCN)c1 + hydrogen atom, [H] | 4.935 |
| C-H | COC(=O)c1[c]c(C(=O)OCCN)ccc1 + hydrogen atom, [H] | 4.998 |

CC(=O)c1ccc2ccc(CN)nc2c1

| bond | radicals formed | bond dissociation enthalpy (eV) |
| --- | --- | --- |
| C-N | [CH2]c1ccc2ccc(C(C)=O)cc2n1 + amino radical, [NH2] | 3.238 |
| C-H | CC(=O)c1ccc2ccc([CH]N)nc2c1 + hydrogen atom, [H] | 3.246 |
| C-C | methyl radical, [CH3] + NCc1ccc2ccc([C]=O)cc2n1 | 3.704 |
| C-C | CC(=O)c1ccc2cc[c]nc2c1 + [CH2]N | 3.984 |
| C-H | [CH2]C(=O)c1ccc2ccc(CN)nc2c1 + hydrogen atom, [H] | 4.190 |
| C-C | acetyl radical, C[C]=O + NCc1ccc2cc[c]cc2n1 | 4.258 |
| N-H | CC(=O)c1ccc2ccc(C[NH])nc2c1 + hydrogen atom, [H] | 4.333 |
| C-H | CC(=O)c1ccc2[c]cc(CN)nc2c1 + hydrogen atom, [H] | 4.876 |
| C-H | CC(=O)c1c[c]c2ccc(CN)nc2c1 + hydrogen atom, [H] | 4.890 |
| C-H | CC(=O)c1ccc2c[c]c(CN)nc2c1 + hydrogen atom, [H] | 4.894 |
| C-H | CC(=O)c1[c]cc2ccc(CN)nc2c1 + hydrogen atom, [H] | 4.916 |
| C-H | CC(=O)c1[c]c2nc(CN)ccc2cc1 + hydrogen atom, [H] | 4.940 |

O=CNC(=O)NC(=O)C1CCSCS1

| bond | radicals formed | bond dissociation enthalpy (eV) |
| --- | --- | --- |
| C-C | O=[C]NC(=O)NC=O + [CH]1CCSCS1 | 3.402 |
| C-H | O=[C]NC(=O)NC(=O)C1CCSCS1 + hydrogen atom, [H] | 3.947 |
| C-N | [NH]C(=O)NC=O + O=[C]C1CCSCS1 | 4.253 |
| C-N | formyl radical, [CH]=O + [NH]C(=O)NC(=O)C1CCSCS1 | 4.337 |
| C-N | O=[C]NC=O + [NH]C(=O)C1CCSCS1 | 4.369 |
| C-N | [NH]C=O + O=[C]NC(=O)C1CCSCS1 | 4.447 |
| N-H | O=CNC(=O)[N]C(=O)C1CCSCS1 + hydrogen atom, [H] | 4.906 |
| N-H | O=C[N]C(=O)NC(=O)C1CCSCS1 + hydrogen atom, [H] | 4.916 |

CNc1cnc(C(C)(C)C)o1

| bond | radicals formed | bond dissociation enthalpy (eV) |
| --- | --- | --- |
| C-N | methyl radical, [CH3] + CC(C)(C)c1ncc([NH])o1 | 2.664 |
| C-C | CNc1cnc([C](C)C)o1 + methyl radical, [CH3] | 3.226 |
| N-H | C[N]c1cnc(C(C)(C)C)o1 + hydrogen atom, [H] | 3.392 |
| C-H | [CH2]Nc1cnc(C(C)(C)C)o1 + hydrogen atom, [H] | 4.050 |
| C-H | [CH2]C(C)(C)c1ncc(NC)o1 + hydrogen atom, [H] | 4.468 |
| C-N | C[NH] + CC(C)(C)c1nc[c]o1 | 4.715 |
| C-C | CNc1cn[c]o1 + tert-butyl radical, C[C](C)C | 4.751 |
| C-H | CNc1[c]nc(C(C)(C)C)o1 + hydrogen atom, [H] | 5.188 |

FC(F)c1cnncn1

| bond | radicals formed | bond dissociation enthalpy (eV) |
| --- | --- | --- |
| C-C | F[CH]F + [c]1cnncn1 | 4.217 |
| C-F | fluorine atom, [F] + F[CH]c1cnncn1 | 4.583 |
| C-H | FC(F)c1[c]nncn1 + hydrogen atom, [H] | 4.777 |
| C-H | FC(F)c1cnn[c]n1 + hydrogen atom, [H] | 4.815 |

CC=CCO

| bond | radicals formed | bond dissociation enthalpy (eV) |
| --- | --- | --- |
| C-O | [CH2]C=CC + hydroxyl radical, [OH] | 3.440 |
| C-H | CC=C[CH]O + hydrogen atom, [H] | 3.489 |
| C-H | [CH2]C=CCO + hydrogen atom, [H] | 3.793 |
| C-C | [CH]=CC + [CH2]O | 4.245 |
| C-C | methyl radical, [CH3] + [CH]=CCO | 4.418 |
| O-H | CC=CC[O] + hydrogen atom, [H] | 4.581 |
| C-H | C[C]=CCO + hydrogen atom, [H] | 4.693 |
| C-H | CC=[C]CO + hydrogen atom, [H] | 4.772 |